Computed conformers (isolated molecules, atoms numbered as in the SMILES, hydrogens last, ±0.1 kcal/mol):

C[C@@H](CC#N)Oc1ccc(C#N)c(F)c1:

| conformer | shape | relative energy (kcal/mol) |
| --- | --- | --- |
| 1 | C1-C2-C3-C4 -62°; C1-C2-O6-C7 78°; C2-O6-C7-C8 -177° | 0.00 |
| 2 | C1-C2-C3-C4 -68°; C1-C2-O6-C7 161°; C2-O6-C7-C8 177° | 0.03 |
| 3 | C1-C2-C3-C4 -177°; C1-C2-O6-C7 80°; C2-O6-C7-C8 -179° | 0.40 |
| 4 | C1-C2-C3-C4 57°; C1-C2-O6-C7 78°; C2-O6-C7-C8 -178° | 0.41 |
| 5 | C1-C2-C3-C4 -177°; C1-C2-O6-C7 83°; C2-O6-C7-C8 176° | 0.42 |

CC(C)c1nn(C=O)nc1C(=O)CN(B(O)O)c1cc(F)[nH]n1:

| conformer | shape | relative energy (kcal/mol) |
| --- | --- | --- |
| 1 | C1-C2-C4-N5 21°; N5-N6-C7-O8 179°; N9-C10-C11-O12 174°; C10-C11-C13-N14 173°; C11-C13-N14-B15 93°; hydrogen bond O16-H···N23 1.88 Å | 0.00 |
| 2 | C1-C2-C4-N5 106°; N5-N6-C7-O8 179°; N9-C10-C11-O12 165°; C10-C11-C13-N14 -48°; C11-C13-N14-B15 114°; hydrogen bond O16-H···N23 1.88 Å | 0.58 |
| 3 | C1-C2-C4-N5 103°; N5-N6-C7-O8 -180°; N9-C10-C11-O12 179°; C10-C11-C13-N14 -169°; C11-C13-N14-B15 -77° | 3.68 |
| 4 | C1-C2-C4-N5 104°; N5-N6-C7-O8 0°; N9-C10-C11-O12 177°; C10-C11-C13-N14 -163°; C11-C13-N14-B15 -94° | 5.52 |
| 5 | C1-C2-C4-N5 96°; N5-N6-C7-O8 178°; N9-C10-C11-O12 -159°; C10-C11-C13-N14 28°; C11-C13-N14-B15 -124° | 6.01 |

C=C(/C=C/c1ccccc1)[Si](C)(C)C:

| conformer | shape | relative energy (kcal/mol) |
| --- | --- | --- |
| 1 | C1-C2-C3-C4 180°; C3-C4-C5-C6 -4°; C1-C2-Si11-C12 119° | 0.00 |
| 2 | C1-C2-C3-C4 -41°; C3-C4-C5-C6 -12°; C1-C2-Si11-C12 120° | 1.93 |
| 3 | C1-C2-C3-C4 41°; C3-C4-C5-C6 -177°; C1-C2-Si11-C12 119° | 1.98 |

C=C(/C=C\c1ccccc1)[Si](C)(C)C:

| conformer | shape | relative energy (kcal/mol) |
| --- | --- | --- |
| 1 | C1-C2-C3-C4 110°; C3-C4-C5-C6 -34°; C1-C2-Si11-C12 109° | 0.00 |
| 2 | C1-C2-C3-C4 -58°; C3-C4-C5-C6 -37°; C1-C2-Si11-C12 -125° | 0.24 |
| 3 | C1-C2-C3-C4 129°; C3-C4-C5-C6 -48°; C1-C2-Si11-C12 28° | 0.67 |
| 4 | C1-C2-C3-C4 -128°; C3-C4-C5-C6 -141°; C1-C2-Si11-C12 78° | 0.74 |

NCC(=O)OCC(N)=O:

| conformer | shape | relative energy (kcal/mol) |
| --- | --- | --- |
| 1 | H10-N1-C2-C3 -57°; N1-C2-C3-O4 2°; C2-C3-O5-C6 -180°; C3-O5-C6-C7 -177°; O5-C6-C7-N8 1° | 0.00 |
| 2 | H10-N1-C2-C3 -163°; N1-C2-C3-O4 135°; C2-C3-O5-C6 164°; C3-O5-C6-C7 -91°; O5-C6-C7-N8 2° | 0.58 |
| 3 | H10-N1-C2-C3 57°; N1-C2-C3-O4 -2°; C2-C3-O5-C6 179°; C3-O5-C6-C7 93°; O5-C6-C7-N8 7° | 0.73 |
| 4 | H10-N1-C2-C3 -38°; N1-C2-C3-O4 21°; C2-C3-O5-C6 -177°; C3-O5-C6-C7 -178°; O5-C6-C7-N8 1° | 1.26 |

COC(=O)[C@@]1(CO)C[C@@H](B(O)O)S[C@@H](P(C)C)N1:

| conformer | shape | relative energy (kcal/mol) |
| --- | --- | --- |
| 1 | C1-O2-C3-O4 -2°; O2-C3-C5-C6 -49°; C3-C5-C6-O7 -60°; C5-C6-O7-H24 -41°; C8-C9-B10-O11 -87°; C3 on C5 equatorial; C6 on C5 axial; B10 on C9 equatorial; P15 on C14 equatorial; hydrogen bond O7-H···N18 2.21 Å | 0.00 |
| 2 | C1-O2-C3-O4 -1°; O2-C3-C5-C6 -50°; C3-C5-C6-O7 -61°; C5-C6-O7-H24 -38°; C8-C9-B10-O11 17°; C3 on C5 equatorial; C6 on C5 axial; B10 on C9 equatorial; P15 on C14 equatorial; hydrogen bond O7-H···N18 2.17 Å | 3.73 |
| 3 | C1-O2-C3-O4 2°; O2-C3-C5-C6 129°; C3-C5-C6-O7 -66°; C5-C6-O7-H24 -40°; C8-C9-B10-O11 165°; C3 on C5 equatorial; C6 on C5 axial; B10 on C9 equatorial; P15 on C14 equatorial; hydrogen bond O7-H···N18 2.18 Å | 3.79 |
| 4 | C1-O2-C3-O4 0°; O2-C3-C5-C6 -38°; C3-C5-C6-O7 77°; C5-C6-O7-H24 -64°; C8-C9-B10-O11 89°; C3 on C5 equatorial; C6 on C5 axial; B10 on C9 equatorial; P15 on C14 equatorial | 3.85 |
| 5 | C1-O2-C3-O4 1°; O2-C3-C5-C6 113°; C3-C5-C6-O7 -65°; C5-C6-O7-H24 176°; C8-C9-B10-O11 -14°; C3 on C5 equatorial; C6 on C5 axial; B10 on C9 equatorial; P15 on C14 equatorial | 6.93 |